Computed acidities (gas phase, 298.15 K, from a machine-learned potential, ±2 kJ/mol):

N#Cc1ccc(CC(C=O)C(=O)O)cc1:

| ion formed | atom | deprotonation enthalpy (kJ/mol) |
| --- | --- | --- |
| N#Cc1ccc(C[C-](C=O)C(=O)O)cc1 | C | 1328 |
| N#Cc1ccc(CC(C=O)C(=O)[O-])cc1 | O | 1353 |

C#CC1CC(N(C)C)CO1:

| ion formed | atom | deprotonation enthalpy (kJ/mol) |
| --- | --- | --- |
| [C-]#CC1CC(N(C)C)CO1 | C | 1563 |

O=C(O)C1CCCC(F)C1:

| ion formed | atom | deprotonation enthalpy (kJ/mol) |
| --- | --- | --- |
| O=C([O-])C1CCCC(F)C1 | O | 1422 |
| O=C(O)[C-]1CCCC(F)C1 | C | 1518 |

CC(=O)NC1CC(S(C)(=O)=O)CCC1=O:

| ion formed | atom | deprotonation enthalpy (kJ/mol) |
| --- | --- | --- |
| CC(=O)[N-]C1CC(S(C)(=O)=O)CCC1=O | N | 1443 |
| CC(=O)NC1CC(S(C)(=O)=O)C[CH-]C1=O | C | 1451 |
| CC(=O)N[C-]1CC(S(C)(=O)=O)CCC1=O | C | 1453 |
| [CH2-]S(=O)(=O)C1CCC(=O)C(NC(C)=O)C1 | C | 1507 |
| CC(=O)NC1C[C-](S(C)(=O)=O)CCC1=O | C | 1509 |
| [CH2-]C(=O)NC1CC(S(C)(=O)=O)CCC1=O | C | 1526 |

CN(C)CC(=O)OCCc1ccccc1:

| ion formed | atom | deprotonation enthalpy (kJ/mol) |
| --- | --- | --- |
| CN(C)[CH-]C(=O)OCCc1ccccc1 | C | 1526 |

CC(CCO)OO:

| ion formed | atom | deprotonation enthalpy (kJ/mol) |
| --- | --- | --- |
| CC(CCO)O[O-] | O | 1471 |

CC(C)CC(O)N=O:

| ion formed | atom | deprotonation enthalpy (kJ/mol) |
| --- | --- | --- |
| CC(C)CC([O-])N=O | O | 1504 |

CS(=O)(=O)C1CC1C=CC(=O)O:

| ion formed | atom | deprotonation enthalpy (kJ/mol) |
| --- | --- | --- |
| CS(=O)(=O)C1CC1C=CC(=O)[O-] | O | 1389 |
| [CH2-]S(=O)(=O)C1CC1C=CC(=O)O | C | 1506 |
| CS(=O)(=O)[C-]1CC1C=CC(=O)O | C | 1511 |